Electron affinities of radicals (calculated, isolated molecules, 298.15 K, from a machine-learned potential, ±0.5 kcal/mol)

radical: anion | electron affinity (kcal/mol)
CC(C)(C)C1=N[N]C(Cl)=C1: CC(C)(C)c1cc(Cl)[n-]n1 | 71.8
CC(C)(C)C1=CC(Cl)=N[N]1: CC(C)(C)c1cc(Cl)n[n-]1 | 71.8
CC(C)(C)C1=N[N]C(F)=C1: CC(C)(C)c1cc(F)[n-]n1 | 68.8
CC(C)(C)c1cc([O])[nH]n1: CC(C)(C)c1cc([O-])[nH]n1 | 49.9
CC(C)(C)C1=N[N]C(O)=C1: CC(C)(C)c1cc(O)[n-]n1 | 58.7
CC(C)(C)C1=N[N]C([N+](=O)[O-])=C1: CC(C)(C)c1cc([N+](=O)[O-])[n-]n1 | 90.2
CC(C)C1=N[N]C(c2ccccc2)=C1: CC(C)c1cc(-c2ccccc2)[n-]n1 | 65.5
CC(C)C1=CC(Br)=N[N]1: CC(C)c1cc(Br)n[n-]1 | 73.0
CC(C)C1=N[N]C(C#N)=C1: CC(C)c1cc(C#N)[n-]n1 | 84.6
CC(C)C1=CC(C#N)=N[N]1: CC(C)c1cc(C#N)n[n-]1 | 84.6
CC(C)c1cc(C([O])=O)[nH]n1: CC(C)c1cc(C(=O)[O-])[nH]n1 | 92.6
CC(C)C1=N[N]C(C(=O)O)=C1: CC(C)c1cc(C(=O)O)[n-]n1 | 80.0
CC(C)c1cc(C([O])=O)n[nH]1: CC(C)c1cc(C(=O)[O-])n[nH]1 | 77.1
CC(C)C1=CC(C(=O)O)=N[N]1: CC(C)c1cc(C(=O)O)n[n-]1 | 87.1
CC(C)C1=N[N]C(C(C)(C)C)=C1: CC(C)c1cc(C(C)(C)C)[n-]n1 | 63.4